**Reaction energies, computed (isolated molecules, 298.15 K, machine-learned potential, ±3 kJ/mol)**

reaction: heat of reaction (kJ/mol)
O=[N+]([O-])c1ccnc2c1CC2 + O (water) = c1cnc2c(c1)CC2 + O[N+](=O)[O-] (nitric acid): 120.9
Clc1ccnc2c1CC2 + Cl (hydrogen chloride) = c1cnc2c(c1)CC2 + ClCl (chlorine): 125.5
ClC1Cc2cccnc2O1 + Cl (hydrogen chloride) = c1cnc2c(c1)CCO2 + ClCl (chlorine): 134.0
Clc1ccc2c(n1)OCC2 + Cl (hydrogen chloride) = c1cnc2c(c1)CCO2 + ClCl (chlorine): 127.0
O=[N+]([O-])c1cnc2c(c1)NC2 + O (water) = c1cnc2c(c1)NC2 + O[N+](=O)[O-] (nitric acid): 120.9
ClC1Nc2cccnc21 + Cl (hydrogen chloride) = c1cnc2c(c1)NC2 + ClCl (chlorine): 122.1
ClC1CNc2cccnc21 + Cl (hydrogen chloride) = c1cnc2c(c1)NCC2 + ClCl (chlorine): 120.3
Clc1cnc2c(c1)NCC2 + Cl (hydrogen chloride) = c1cnc2c(c1)NCC2 + ClCl (chlorine): 120.6
Clc1ccnc2c1NCN2 + Cl (hydrogen chloride) = c1cnc2c(c1)NCN2 + ClCl (chlorine): 123.5
Clc1ccc2c(n1)NCN2 + Cl (hydrogen chloride) = c1cnc2c(c1)NCN2 + ClCl (chlorine): 127.2
Clc1ccc2c(n1)OCN2 + Cl (hydrogen chloride) = c1cnc2c(c1)NCO2 + ClCl (chlorine): 124.7
ClC1Nc2cccnc2O1 + Cl (hydrogen chloride) = c1cnc2c(c1)NCO2 + ClCl (chlorine): 148.8